## Bonds broken and formed (calculated, isolated molecules, 298.15 K, bond dissociation enthalpies in kJ/mol, ±2 kJ/mol)

CC(=O)c1ccnc(Cl)n1 + CCl -> C + CC(=O)c1cc(Cl)nc(Cl)n1: ΔH -23 kJ/mol
  broken: H-C in CC(=O)c1ccnc(Cl)n1 452, C-Cl in CCl 350
  formed: H-C in C 438, C-Cl in CC(=O)c1cc(Cl)nc(Cl)n1 387

Sc1ccnc(S)c1 + O -> Oc1ccnc(S)c1 + S: ΔH 12 kJ/mol
  broken: C-S in Sc1ccnc(S)c1 368, O-H in O 496
  formed: C-O in Oc1ccnc(S)c1 472, S-H in S 380

CC#CCC(O)O + [H][H] -> CC#CCCO + O: ΔH -43 kJ/mol
  broken: C-O in CC#CCC(O)O 418, H-H in [H][H] 435
  formed: C-H in CC#CCCO 400, O-H in O 496